Bond dissociation enthalpy by substituent, calculated (gas phase, 298.15 K, ±2 kJ/mol)

substituent: molecule | product | bond dissociation enthalpy (kJ/mol)
- methoxymethyl: COCc1cccc(CC(C)=O)c1 | COCc1c[c]cc(CC(C)=O)c1 + [H] | 470.8
- 2-thienyl: CC(=O)Cc1cccc(-c2cccs2)c1 | CC(=O)Cc1c[c]cc(-c2cccs2)c1 + [H] | 471.8
- bromo: CC(=O)Cc1cccc(Br)c1 | CC(=O)Cc1c[c]cc(Br)c1 + [H] | 472.0
- carbamoyl: CC(=O)Cc1cccc(C(N)=O)c1 | CC(=O)Cc1c[c]cc(C(N)=O)c1 + [H] | 472.1
- hydroperoxy: CC(=O)Cc1cccc(OO)c1 | CC(=O)Cc1c[c]cc(OO)c1 + [H] | 472.2
- dimethoxyphosphoryl: COP(=O)(OC)c1cccc(CC(C)=O)c1 | COP(=O)(OC)c1c[c]cc(CC(C)=O)c1 + [H] | 472.4
- chloromethyl: CC(=O)Cc1cccc(CCl)c1 | CC(=O)Cc1c[c]cc(CCl)c1 + [H] | 472.6
- phosphono: CC(=O)Cc1cccc(P(=O)(O)O)c1 | CC(=O)Cc1c[c]cc(P(=O)(O)O)c1 + [H] | 472.8
- acetoxy: CC(=O)Cc1cccc(OC(C)=O)c1 | CC(=O)Cc1c[c]cc(OC(C)=O)c1 + [H] | 473.0